Computed forces (±0.009 eV/Å), one bond to hydrogen stretched or pressed. Atoms in the order of the SMILES, hydrogens last

molecule,bond,relaxed length (Å),length (Å),"force on H, away from its neighbour (eV/Å)",energy above the relaxed shape (eV)
CON(CC(=O)O)C(=O)O,C1–H13,1.086,1.194,-2.707,0.163
CS[C@H]1CN1,C4–H10,1.081,0.951,6.683,0.383
CCCC[C@H](Br)CC(=O)O,C7–H22,1.095,1.007,3.594,0.143
COC(=O)/C(CBr)=N/O,C1–H10,1.087,1.304,-4.008,0.535
O=C(O)CC/C=N\O,O8–H15,0.959,1.151,-5.235,0.629
O=[N+]([O-])[C@H]1N[C@@H]1Oc1ccccc1,C12–H20,1.080,1.189,-2.794,0.167